**Electron affinities of radicals, computed (gas phase, 298.15 K, ±0.6 kcal/mol)**

radical,anion,electron affinity (kcal/mol)
COC(=O)[C]1CCC(=O)C(C(C)C)C1,COC(=O)[C-]1CCC(=O)C(C(C)C)C1,43.1
COC(=O)C1C[CH]C(=O)C(C(C)C)C1,COC(=O)C1C[CH-]C(=O)C(C(C)C)C1,42.9
COC(=O)C1CCC(=O)[C](C(C)C)C1,COC(=O)C1CCC(=O)[C-](C(C)C)C1,40.9
COC(=O)[C]1CCC(=O)C(C(F)(F)F)C1,COC(=O)[C-]1CCC(=O)C(C(F)(F)F)C1,50.2
COC(=O)C1C[CH]C(=O)C(C(F)(F)F)C1,COC(=O)C1C[CH-]C(=O)C(C(F)(F)F)C1,50.7
COC(=O)C1CCC(=O)[C](C(F)(F)F)C1,COC(=O)C1CCC(=O)[C-](C(F)(F)F)C1,60.2
COC(=O)[C]1CCC(=O)C(C(N)=O)C1,COC(=O)[C-]1CCC(=O)C(C(N)=O)C1,47.9
COC(=O)C1C[CH]C(=O)C(C(N)=O)C1,COC(=O)C1C[CH-]C(=O)C(C(N)=O)C1,52.4
COC(=O)C1CCC(=O)[C](C(N)=O)C1,COC(=O)C1CCC(=O)[C-](C(N)=O)C1,63.9
COC(=O)C1CCC(=O)C(C([NH])=O)C1,COC(=O)C1CCC(=O)C(C([NH-])=O)C1,77.6
COC(=O)[C]1CCC(=O)C(C)C1,COC(=O)[C-]1CCC(=O)C(C)C1,42.6
COC(=O)C1C[CH]C(=O)C(C)C1,COC(=O)C1C[CH-]C(=O)C(C)C1,41.7
COC(=O)C1CCC(=O)[C](C)C1,COC(=O)C1CCC(=O)[C-](C)C1,38.4
COC(=O)[C]1CCC(=O)C(C=O)C1,COC(=O)[C-]1CCC(=O)C(C=O)C1,49.3
COC(=O)C1C[CH]C(=O)C(C=O)C1,COC(=O)C1C[CH-]C(=O)C(C=O)C1,51.6
COC(=O)C1CCC(=O)[C](C=O)C1,COC(=O)C1CCC(=O)[C-](C=O)C1,65.4
COC(=O)[C]1CCC(=O)C(CN)C1,COC(=O)[C-]1CCC(=O)C(CN)C1,43.6
COC(=O)C1C[CH]C(=O)C(CN)C1,COC(=O)C1C[CH-]C(=O)C(CN)C1,43.9
COC(=O)C1CCC(=O)[C](CN)C1,COC(=O)C1CCC(=O)[C-](CN)C1,42.8
COC(=O)C1CCC(=O)C(C[NH])C1,COC(=O)C1CCC(=O)C(C[NH-])C1,31.9
COC(=O)[C]1CCC(=O)C(CO)C1,COC(=O)[C-]1CCC(=O)C(CO)C1,44.4
COC(=O)C1C[CH]C(=O)C(CO)C1,COC(=O)C1C[CH-]C(=O)C(CO)C1,53.2
COC(=O)C1CCC(=O)[C](CO)C1,COC(=O)C1CCC(=O)[C-](CO)C1,49.6
COC(=O)C1CCC(=O)C(C[O])C1,COC(=O)C1CCC(=O)C(C[O-])C1,53.4
COC(=O)[C]1CCC(=O)C(Cc2ccccc2)C1,COC(=O)[C-]1CCC(=O)C(Cc2ccccc2)C1,44.9
COC(=O)C1C[CH]C(=O)C(Cc2ccccc2)C1,COC(=O)C1C[CH-]C(=O)C(Cc2ccccc2)C1,46.7
COC(=O)C1CCC(=O)[C](Cc2ccccc2)C1,COC(=O)C1CCC(=O)[C-](Cc2ccccc2)C1,45.2
COC(=O)[C]1CCC(=O)C(N)C1,COC(=O)[C-]1CCC(=O)C(N)C1,44.8
COC(=O)C1C[CH]C(=O)C(N)C1,COC(=O)C1C[CH-]C(=O)C(N)C1,46.6
COC(=O)C1CCC(=O)[C](N)C1,COC(=O)C1CCC(=O)[C-](N)C1,27.7
COC(=O)C1CCC(=O)C([NH])C1,COC(=O)C1CCC(=O)C([NH-])C1,37.3
COC(=O)[C]1CCC(=O)C(NC(C)=O)C1,COC(=O)[C-]1CCC(=O)C(NC(C)=O)C1,47.7
COC(=O)C1C[CH]C(=O)C(NC(C)=O)C1,COC(=O)C1C[CH-]C(=O)C(NC(C)=O)C1,52.8
COC(=O)C1CCC(=O)[C](NC(C)=O)C1,COC(=O)C1CCC(=O)[C-](NC(C)=O)C1,42.8
COC(=O)C1CCC(=O)C([N]C(C)=O)C1,COC(=O)C1CCC(=O)C([N-]C(C)=O)C1,67.4
[CH2]C(=O)NC1CC(C(=O)OC)CCC1=O,[CH2-]C(=O)NC1CC(C(=O)OC)CCC1=O,41.4
COC(=O)[C]1CCC(=O)C(O)C1,COC(=O)[C-]1CCC(=O)C(O)C1,46.2
COC(=O)C1C[CH]C(=O)C(O)C1,COC(=O)C1C[CH-]C(=O)C(O)C1,50.6
COC(=O)C1CCC(=O)[C](O)C1,COC(=O)C1CCC(=O)[C-](O)C1,34.0
COC(=O)C1CCC(=O)C([O])C1,COC(=O)C1CCC(=O)C([O-])C1,60.3
COC(=O)[C]1CCC(=O)C(OC(C)=O)C1,COC(=O)[C-]1CCC(=O)C(OC(C)=O)C1,47.8
COC(=O)C1C[CH]C(=O)C(OC(C)=O)C1,COC(=O)C1C[CH-]C(=O)C(OC(C)=O)C1,48.9
COC(=O)C1CCC(=O)[C](OC(C)=O)C1,COC(=O)C1CCC(=O)[C-](OC(C)=O)C1,44.6
[CH2]C(=O)OC1CC(C(=O)OC)CCC1=O,[CH2-]C(=O)OC1CC(C(=O)OC)CCC1=O,49.7